Reaction enthalpies from bond strengths, calculated (gas phase, 298.15 K, bond dissociation enthalpies in kcal/mol, from a machine-learned potential, ±0.6 kcal/mol)

Cc1ccc(C(C)C)c(C#N)c1 + hydrogen fluoride (F) -> CC(C)F + Cc1cccc(C#N)c1; broken C-C in Cc1ccc(C(C)C)c(C#N)c1 103.5, F-H in hydrogen fluoride (F) 136.3; formed C-F in CC(C)F 115.3, C-H in Cc1cccc(C#N)c1 114.8; ΔH 239.8 - 230.1 = 9.7 kcal/mol